# Enthalpies of isomers, computed (isolated molecules, 298.15 K)

## C12H11NO5 (±3 kJ/mol)

| isomer | enthalpy above the lowest of these (kJ/mol) |
| --- | --- |
| O=C(O)C/C=C/C(=O)Cc1ccc([N+](=O)[O-])cc1 | 0 |
| C=CCC(=O)OC(=O)Cc1ccc([N+](=O)[O-])cc1 | 17 |
| CC(=O)OCC(=O)/C=C/c1ccc([N+](=O)[O-])cc1 | 29 |
| CC(=O)[C@H](O)/C=C/C(=O)c1ccc([N+](=O)[O-])cc1 | 68 |
| COC(=O)/C=C\[C@H](C=O)c1ccc([N+](=O)[O-])cc1 | 70 |
| C=C[C@H](OC(=O)CC=O)c1ccc([N+](=O)[O-])cc1 | 76 |
| C=C[C@H](O/C=C/C(=O)O)c1ccc([N+](=O)[O-])cc1 | 87 |
| C=CO[C@H](/C=C/c1ccc([N+](=O)[O-])cc1)C(=O)O | 101 |
| C=C[C@H](O/C=C\c1ccc([N+](=O)[O-])cc1)C(=O)O | 103 |
| CC#CCOC(=O)OCc1ccc([N+](=O)[O-])cc1 | 149 |
| O=C(/C=C/c1ccc([N+](=O)[O-])cc1)OC[C@H]1CO1 | 150 |
| C#CCCOC(=O)OCc1ccc([N+](=O)[O-])cc1 | 152 |

## C15H15N3O4S2 (±1.4 kJ/mol)

| isomer | enthalpy above the lowest of these (kJ/mol) |
| --- | --- |
| C[C@H](c1coc(S(=O)(=O)C[C@H](O)c2ccccc2)n1)c1cnns1 | 0 |
| C[C@H](c1coc(S(=O)(=O)C[C@@H](O)c2ccccc2)n1)c1cnns1 | 4 |

## C7H7N (±0.8 kJ/mol)

| isomer | enthalpy above the lowest of these (kJ/mol) |
| --- | --- |
| C#CC/C=C/CC#N | 0 |
| C#CC/C=C\CC#N | 14 |